Calculated reaction thermochemistry (isolated molecules, 298.15 K, ±3 kJ/mol)

| reaction | type | heat of reaction (kJ/mol) | Gibbs energy of reaction (kJ/mol) |
| --- | --- | --- | --- |
| CCNC(=O)c1cccc(Cl)c1 + ClCl (chlorine) ⇌ CCNC(=O)c1cccc(Cl)c1Cl + Cl (hydrogen chloride) | chlorination of the aromatic ring | -103.0 | -99.7 |
| CCNC(=O)c1cccc(Cl)c1 + O[N+](=O)[O-] (nitric acid) ⇌ CCNC(=O)c1cc(Cl)ccc1[N+](=O)[O-] + O (water) | nitration of the aromatic ring with nitric acid | -103.2 | -96.8 |
| CCNC(=O)c1cccc(F)c1 + ClCl (chlorine) ⇌ CCNC(=O)c1ccc(Cl)c(F)c1 + Cl (hydrogen chloride) | chlorination of the aromatic ring | -110.7 | -108.4 |
| CCNC(=O)c1cccc(F)c1 + C (methane) ⇌ CC (ethane) + CNC(=O)c1cccc(F)c1 | exchange of groups with methane | 19.4 | 13.8 |
| CCNC(=O)c1cccc(NC(C)=O)c1 + C (methane) ⇌ CC (ethane) + CNC(=O)c1cccc(NC(C)=O)c1 | exchange of groups with methane | 19.4 | 13.2 |
| CCNC(=O)c1cccc(NC(C)=O)c1 + ClCl (chlorine) ⇌ CCNC(=O)c1cccc(NC(C)=O)c1Cl + Cl (hydrogen chloride) | chlorination of the aromatic ring | -109.5 | -106.3 |
| CCNC(=O)c1cccc(O)c1 + ClCl (chlorine) ⇌ CCNC(=O)c1cc(O)cc(Cl)c1 + Cl (hydrogen chloride) | chlorination of the aromatic ring | -121.2 | -118.9 |
| CCNC(=O)c1cccc(O)c1 + O[N+](=O)[O-] (nitric acid) ⇌ CCNC(=O)c1cccc(O)c1[N+](=O)[O-] + O (water) | nitration of the aromatic ring with nitric acid | -116.0 | -107.0 |